Bond dissociation enthalpies (calculated, gas phase, 298.15 K, some bonds left out, ±0.5 kcal/mol)

CC(=O)NN1CCC(CN)CC1=O

bond: radicals formed | bond dissociation enthalpy (kcal/mol)
- C-C: [CH3] + NCC1CCN(N[C]=O)C(=O)C1 | 89.5
- C-N: C[C]=O + [NH]N1CCC(CN)CC1=O | 75.6
- N-N: CC([NH])=O + NCC1CC[N]C(=O)C1 | 81.9
- C-C: CC(=O)NN1CC[CH]CC1=O + [CH2]N | 82.5
- C-N: [CH2]C1CCN(NC(C)=O)C(=O)C1 + [NH2] | 86.2
- C-H: [CH2]C(=O)NN1CCC(CN)CC1=O + [H] | 98.6
- N-H: CC(=O)[N]N1CCC(CN)CC1=O + [H] | 93.7
- C-H: CC(=O)NN1[CH]CC(CN)CC1=O + [H] | 93.2
- C-H: CC(=O)NN1C[CH]C(CN)CC1=O + [H] | 100.6
- C-H: CC(=O)NN1CCC([CH]N)CC1=O + [H] | 92.1
- N-H: CC(=O)NN1CCC(C[NH])CC1=O + [H] | 99.6
- C-H: CC(=O)NN1CCC(CN)[CH]C1=O + [H] | 94.3

CS(=O)(=O)c1nc(Cl)co1

- C-S: [CH3] + O=[S](=O)c1nc(Cl)co1 | 76.7
- C-S: C[S](=O)=O + Clc1co[c]n1 | 80.6
- C-Cl: CS(=O)(=O)c1n[c]co1 + [Cl] | 100.0
- C-H: [CH2]S(=O)(=O)c1nc(Cl)co1 + [H] | 105.3
- C-H: CS(=O)(=O)c1nc(Cl)[c]o1 + [H] | 123.8